Computed reaction enthalpies from bond strengths (isolated molecules, 298.15 K, bond dissociation enthalpies in kcal/mol, ±0.6 kcal/mol):

C=Cc1cc(C=C)cc(N(C)C)c1 + Cl → C=Cc1cc(N(C)C)cc(C=C)c1Cl + [H][H]: ΔH 16.2 kcal/mol
  broken: C-H in C=Cc1cc(C=C)cc(N(C)C)c1 112.8, Cl-H in Cl 103.0
  formed: C-Cl in C=Cc1cc(N(C)C)cc(C=C)c1Cl 95.5, H-H in [H][H] 104.1

C=Cc1cc(CO)cc(C(=O)OC)c1 + O → CO + C=Cc1cc(CO)cc(C(=O)O)c1: ΔH 5.0 kcal/mol
  broken: C-O in C=Cc1cc(CO)cc(C(=O)OC)c1 87.7, O-H in O 118.6
  formed: C-O in CO 91.8, O-H in C=Cc1cc(CO)cc(C(=O)O)c1 109.5

C=Cc1cc(Cc2ccccc2)cc(C(=O)O)c1 + Br → O=C(O)Br + C=Cc1cccc(Cc2ccccc2)c1: ΔH 12.9 kcal/mol
  broken: C-C in C=Cc1cc(Cc2ccccc2)cc(C(=O)O)c1 106.9, Br-H in Br 87.2
  formed: C-Br in O=C(O)Br 68.8, C-H in C=Cc1cccc(Cc2ccccc2)c1 112.4